## Conformers of COC(=O)[C@H](O)CC(C)=O (computed, isolated molecules, atoms numbered as in the SMILES, hydrogens last, ±0.4 kJ/mol)

conformer	shape	relative energy (kJ/mol)
1	C1-O2-C3-O4 6°; O2-C3-C5-O6 173°; C3-C5-O6-H15 7°; C3-C5-C7-C8 54°; C5-C7-C8-C9 154°; hydrogen bond O6-H···O4 2.05 Å	0.00
2	C1-O2-C3-O4 -2°; O2-C3-C5-O6 -15°; C3-C5-O6-H15 -55°; C3-C5-C7-C8 62°; C5-C7-C8-C9 -174°; hydrogen bond O6-H···O10 2.19 Å	3.02
3	C1-O2-C3-O4 -2°; O2-C3-C5-O6 168°; C3-C5-O6-H15 15°; C3-C5-C7-C8 -79°; C5-C7-C8-C9 141°; hydrogen bond O6-H···O4 2.08 Å	7.14
4	C1-O2-C3-O4 1°; O2-C3-C5-O6 -172°; C3-C5-O6-H15 -9°; C3-C5-C7-C8 174°; C5-C7-C8-C9 40°; hydrogen bond O6-H···O4 2.06 Å	7.42